Geometry and vibrations (calculated, gas phase, Å, at the energy minimum)

C#C[C@@]1(NN)C[C@@H](F)C[C@@H]1C#CO, C9H11FN2O:

Vibrational wavenumbers, cm⁻¹: 16, 60, 66, 108, 124, 140, 155, 178, 242, 292, 315, 346, 375, 397, 408, 428, 436, 475, 516, 582, 620, 646, 656, 668, 747, 830, 852, 886, 925, 952, 964, 991, 1045, 1078, 1105, 1128, 1166, 1194, 1220, 1239, 1251, 1275, 1303, 1322, 1331, 1342, 1350, 1387, 1397, 1472, 1482, 1519, 1680, 2160, 2364, 3055, 3080, 3087, 3107, 3134, 3146, 3428, 3459, 3516, 3574, 3815
Zero-point energy: 119.5 kcal/mol
Entropy at 298.15 K (vibrations below 60 cm^-1 counted as 60): 485.4 J/(mol K)
Rotational constants (GHz): 0.910, 0.601, 0.465

24
C#C[C@@]1(NN)C[C@@H](F)C[C@@H]1C#CO C9H11FN2O
F -0.867 -3.008 1.197
N -0.791 0.963 -0.707
H -0.468 -1.075 2.663
C -0.810 -1.491 -0.635
H 2.820 -0.188 -3.079
C 1.159 -0.238 -1.536
H -0.250 1.768 -0.415
C 1.174 0.988 1.360
C 0.060 -0.226 -0.562
H -1.360 0.167 1.764
H 1.597 3.748 2.468
H -2.067 0.680 -2.200
C 0.567 -0.257 0.903
H -1.611 -1.371 -1.361
C -1.318 -1.747 0.789
N -1.241 1.235 -2.027
H -0.209 -2.347 -0.937
H 1.310 -1.056 0.964
H -2.402 -1.775 0.865
O 2.251 3.120 2.147
H -0.535 0.974 -2.712
C -0.688 -0.683 1.673
C 1.644 2.026 1.745
C 2.035 -0.207 -2.365

C#C[C@@]1(NN)C[C@H](F)C[C@@H]1C#CO, C9H11FN2O:

Vibrational wavenumbers, cm⁻¹: 52, 61, 66, 118, 121, 124, 149, 198, 242, 308, 317, 346, 372, 396, 405, 426, 434, 469, 540, 557, 625, 636, 648, 666, 742, 803, 861, 896, 907, 948, 983, 1030, 1047, 1066, 1098, 1136, 1165, 1198, 1226, 1243, 1245, 1289, 1302, 1318, 1330, 1339, 1360, 1388, 1404, 1475, 1485, 1516, 1676, 2158, 2364, 3047, 3067, 3083, 3091, 3130, 3146, 3429, 3459, 3523, 3572, 3814
Zero-point energy: 119.6 kcal/mol
Entropy at 298.15 K (vibrations below 60 cm^-1 counted as 60): 484.6 J/(mol K)
Rotational constants (GHz): 0.962, 0.604, 0.478

24
C#C[C@@]1(NN)C[C@H](F)C[C@@H]1C#CO C9H11FN2O
C 0.609 0.478 0.830
C -1.032 1.500 -0.781
H -1.168 -1.677 -2.230
H -2.422 3.230 -1.252
H 1.365 1.187 -1.726
N -1.747 -1.201 -1.553
C 1.719 -0.578 0.688
H -2.104 -0.347 -1.975
C -0.869 0.179 3.024
N -0.942 -0.908 -0.421
H 2.590 -0.329 1.291
C 2.027 -0.650 -0.810
H -1.563 -0.846 0.376
H 1.344 -1.550 0.999
C -0.177 0.338 -0.497
H 3.033 -0.312 -1.052
C 0.965 0.197 -1.507
C -0.202 0.336 2.034
C -1.776 2.414 -1.040
H 0.649 -0.251 -2.446
H 1.053 1.476 0.826
H -1.708 -0.821 4.357
O -1.601 0.102 4.112
F 1.955 -1.969 -1.249